**Isomers, calculated (isolated molecules, 298.15 K, machine-learned potential, ±0.3 kcal/mol)**

C9H14N2OS:

isomer,ΔH relative to the lowest isomer listed (kcal/mol)
C[S@](=O)[C@@H](N)Cc1ccc(N)cc1,0.0
C[S@](=O)[C@H](N)Cc1ccc(N)cc1,0.8

C5H8O2S2:

isomer,ΔH relative to the lowest isomer listed (kcal/mol)
CSC(=S)CCC(=O)O,0.0
CC(=O)O[C@H]1CSCS1,4.5
COC(=O)[C@H]1CSCS1,9.3
CSC(=O)/C=C/[C@H](O)S,21.6
C=C[C@H](S)OC(=O)CS,22.3
COC(=O)C(=S)CSC,24.2
CC(=O)CC(=S)[S@](C)=O,39.3
C=CC(=S)CS(C)(=O)=O,40.7
C=C(/C=C/S)S(C)(=O)=O,42.9
C=CCC(=S)S(C)(=O)=O,48.5
CSC(=C=O)C[S@](C)=O,49.1
C[S@](=O)CC(=S)[C@@H]1CO1,67.9